**Geometry, computed (gas phase, Å, at the energy minimum)**

24
C10H11NO2
O 1.7058 -0.3386 -1.7902
H -0.5142 4.1219 -0.3995
C -0.3414 1.1330 -0.3788
C -1.2364 2.1393 -0.0114
H -1.0487 3.2607 -1.8365
C 1.4930 -1.1956 -0.9517
H 2.1833 -2.8978 -2.0139
C -1.2641 3.4290 -0.7831
C 2.3084 -2.4828 -1.0104
H 3.3627 -2.1962 -0.9655
N 0.5855 -1.1147 0.0502
H -2.2358 3.9125 -0.7017
C 2.1119 -3.6062 -0.0329
H -2.7777 2.7228 1.3616
H 2.7669 -4.4744 -0.2144
C -2.0218 0.7629 1.8080
H -2.6779 0.6142 2.6539
O 1.3315 -3.6312 0.8919
C -2.0772 1.9477 1.0811
C -0.2868 -0.0524 0.3520
H 0.5420 -1.9235 0.6565
C -1.1308 -0.2352 1.4503
H 0.3091 1.2636 -1.2279
H -1.0872 -1.1591 2.0125
SMILES: Cc1cccc(NC(=O)CC=O)c1

44
C16H22N4OS
C 1.7847 -1.7041 2.8587
H 2.4837 3.9029 0.8397
H 0.8179 3.5999 0.3277
C -0.9825 -0.4857 -2.8263
C 3.5471 -1.1795 1.5237
H 0.0246 -2.5173 1.9533
H -3.0916 1.2188 -2.7523
C 1.0217 -2.1395 1.7834
H 1.3704 -1.7440 3.8575
N -1.2983 0.0672 1.6144
C 2.8642 -1.5692 0.3783
H -0.2536 -1.2332 -3.1382
S 0.7193 -2.5799 -0.9546
H 2.5547 1.6896 1.9780
C 1.5528 3.4035 1.1044
C -2.7020 -0.1406 -1.1086
C -0.3447 0.5670 0.8616
H 1.1958 3.8206 2.0447
C -1.1963 -0.5010 -1.2940
H 2.1218 1.4851 0.2909
H -1.5857 -2.6113 -1.3106
N 0.5861 1.1949 1.6383
C -0.9608 -1.9178 -0.7460
H 4.5566 -0.7950 1.4453
C -3.2455 0.1651 -2.5085
N -0.9943 0.3637 2.9255
H -2.4294 -0.4042 -4.4702
O -0.4596 1.8396 -1.1514
C 0.1283 1.0339 2.9061
H -1.3513 2.1102 -0.9127
H 3.3284 -1.4834 -0.5946
C -2.3728 -0.6899 -3.4211
H -3.2242 -0.9960 -0.6771
H -2.8513 0.6721 -0.3989
H 0.7609 0.2686 -0.9195
H -1.2546 -1.9842 0.2985
H -4.3103 -0.0436 -2.5989
H -2.6726 -1.7384 -3.3469
H 0.6519 1.4040 3.7707
C 1.7890 1.9099 1.2353
N 3.0278 -1.2208 2.7532
C 1.5621 -2.0523 0.5023
H -0.6054 0.4917 -3.1273
C -0.2630 0.5224 -0.6337
SMILES: CCn1cnnc1[C@H](O)C1(CSc2ccncc2)CCCC1